**Isomers, computed (isolated molecules, 298.15 K)**

C9H13NO4 (±0.01 eV)

| isomer | enthalpy above the lowest of these (eV) |
| --- | --- |
| COC(=O)/C(=N/O)[C@@H]1CC[C@H]1C(C)=O | 0.000 |
| COC(=O)/C(=N/O)[C@@H]1CC[C@@H]1C(C)=O | 0.011 |
| COC(=O)/C(=N\O)[C@@H]1CC[C@H]1C(C)=O | 0.055 |
| COC(=O)/C(=N\O)[C@@H]1CC[C@@H]1C(C)=O | 0.140 |

C12H9Cl (±0.02 eV)

| isomer | enthalpy above the lowest of these (eV) |
| --- | --- |
| Clc1cccc(-c2ccccc2)c1 | 0.000 |
| C=Cc1cccc2ccc(Cl)cc12 | 0.413 |